# Calculated isomers of C12H17NO3 (isolated molecules, 298.15 K, from a machine-learned potential, ±0.011 eV)

isomer: ΔH relative to the lowest isomer listed (eV)
- COC/C(=N/Cc1ccc(OC)cc1)OC: 0.147
- COC/C(=N\Cc1ccc(OC)cc1)OC: 0.000